Reaction thermochemistry (calculated, gas phase, 298.15 K, ±0.4 to 1 kcal/mol)

reaction: type | heat of reaction (kcal/mol) | ΔG (kcal/mol) | log10 K
O=[N+]([O-])C1CCN=N1 + chlorine (ClCl) -> O=[N+]([O-])C1N=NCC1Cl + hydrogen chloride (Cl): chlorination of a saturated carbon | -26.0 | -25.3 | 18.6
O=[N+]([O-])C1CCN=N1 + 3 hydrogen ([H][H]) -> NC1CCN=N1 + 2 water (O): reduction of the nitro group with hydrogen | -109.9 | -106.5 | 78.1
CCc1cc(C=O)cnc1N(C)C + water (O) -> CCc1cc(C(O)O)cnc1N(C)C: hydration of the carbonyl group | -2.3 | 8.9 | -6.5
CCc1cc(C=O)cnc1N(C)C + methane (C) -> formaldehyde (C=O) + CCc1cc(C)cnc1N(C)C: exchange of groups with methane | 13.3 | 11.4 | -8.4
C#CCC(O)Cl -> C#CC=CCl + water (O): loss of water | 12.5 | 1.2 | -0.9
C#CCC(O)Cl + chlorine (ClCl) -> C#CCC(O)(Cl)Cl + hydrogen chloride (Cl): chlorination of a saturated carbon | -27.5 | -26.8 | 19.7
CC(C)(C)C1CC(C(F)(F)F)CO1 + methane (C) -> CC1COC(C(C)(C)C)C1 + fluoroform (FC(F)F): exchange of groups with methane | 8.6 | 6.5 | -4.8
CC(C)(C)C1CC(C(F)(F)F)CO1 + chlorine (ClCl) -> CC(C)(C)C1(Cl)CC(C(F)(F)F)CO1 + hydrogen chloride (Cl): chlorination of a saturated carbon | -35.5 | -34.6 | 25.3
C#CCC(=O)Nc1cccc([N+](=O)[O-])c1 + nitric acid (O[N+](=O)[O-]) -> C#CCC(=O)Nc1cc([N+](=O)[O-])cc([N+](=O)[O-])c1 + water (O): nitration of the aromatic ring with nitric acid | -26.8 | -25.3 | 18.6
C#CCC(=O)Nc1cccc([N+](=O)[O-])c1 + chlorine (ClCl) -> C#CC(Cl)C(=O)Nc1cccc([N+](=O)[O-])c1 + hydrogen chloride (Cl): chlorination of a saturated carbon | -21.8 | -21.0 | 15.4
O=[N+]([O-])C1CCC(Cl)O1 -> O=[N+]([O-])C1CC=CO1 + hydrogen chloride (Cl): loss of hydrogen chloride | 16.8 | 5.9 | -4.4
O=[N+]([O-])C1CCC(Cl)O1 + water (O) -> O=[N+]([O-])C1CCC(O)O1 + hydrogen chloride (Cl): exchange of chlorine for hydroxyl | -1.8 | -0.8 | 0.6